Conformers of CC(C)c1ccc([N+](=O)[O-])o1, calculated (gas phase, atoms numbered as in the SMILES, hydrogens last, machine-learned potential, ±0.4 kJ/mol)

conformer: shape | relative energy (kJ/mol)
- 1: C1-C2-C4-C5 -118°; C6-C7-N8-O9 0° | 0.00
- 2: C1-C2-C4-C5 62°; C6-C7-N8-O9 -180° | 5.18